Isomers (computed, gas phase, 298.15 K, ±0.2 kcal/mol):

C10H19NO

isomer	relative enthalpy (kcal/mol)
CN(C)[C@H](C=O)/C=C/C(C)(C)C	0.0
CN(C)[C@H](C=O)/C=C\C(C)(C)C	3.9

C12H21BBrN5O2S

isomer	relative enthalpy (kcal/mol)
NC[C@H]1CCc2scnc2[C@@H]1C[C@]1(Br)CN[C@H](NB(O)O)N1	0.0
NC[C@H]1CCc2scnc2[C@H]1C[C@@]1(Br)CN[C@H](NB(O)O)N1	2.2
NC[C@H]1CCc2scnc2[C@H]1C[C@@]1(Br)CN[C@@H](NB(O)O)N1	3.3
NC[C@H]1CCc2scnc2[C@@H]1C[C@]1(Br)CN[C@@H](NB(O)O)N1	2.4

C7H12O4

isomer	relative enthalpy (kcal/mol)
COC/C=C\OCC(=O)OC	1.3
COC/C=C/OCC(=O)OC	0.0